Reaction enthalpies from bond strengths, calculated (gas phase, 298.15 K, bond dissociation enthalpies in kJ/mol, machine-learned potential, ±1.9 kJ/mol)

Brc1ccsn1 + [H][H] (hydrogen) -> c1cnsc1 + Br (hydrogen bromide): ΔH -61.1 kJ/mol
  broken: C-Br in Brc1ccsn1 332.5, H-H in [H][H] (hydrogen) 435.4
  formed: C-H in c1cnsc1 464.3, Br-H in Br (hydrogen bromide) 364.7

Brc1cnoc1 + ClCl (chlorine) -> Clc1nocc1Br + Cl (hydrogen chloride): ΔH -106.7 kJ/mol
  broken: C-H in Brc1cnoc1 496.1, Cl-Cl in ClCl (chlorine) 242.0
  formed: C-Cl in Clc1nocc1Br 413.7, H-Cl in Cl (hydrogen chloride) 431.1

Brc1ncno1 + Cl (hydrogen chloride) -> Clc1ncno1 + Br (hydrogen bromide): ΔH 2.5 kJ/mol
  broken: C-Br in Brc1ncno1 350.9, Cl-H in Cl (hydrogen chloride) 431.1
  formed: C-Cl in Clc1ncno1 414.8, Br-H in Br (hydrogen bromide) 364.7

C#CC1(CC)CCCN1 + F (hydrogen fluoride) -> CCF + C#CC1CCCN1: ΔH 60.7 kJ/mol
  broken: C-C in C#CC1(CC)CCCN1 293.7, F-H in F (hydrogen fluoride) 570.3
  formed: C-F in CCF 473.2, C-H in C#CC1CCCN1 330.1